Relaxed molecules: calculated positions (Å); atoms in the order of the SMILES, hydrogens last

# O=C(O)Nc1ccncc1

atom	x (Å)	y (Å)	z (Å)
O1	2.579	-0.882	-0.283
C2	2.018	-0.264	-1.150
O3	2.590	0.055	-2.334
N4	0.745	0.225	-1.126
C5	-0.184	0.114	-0.091
C6	0.067	-0.528	1.118
C7	-0.955	-0.561	2.060
N8	-2.164	-0.022	1.897
C9	-2.381	0.591	0.730
C10	-1.441	0.686	-0.282
H11	3.479	-0.312	-2.300
H12	0.454	0.716	-1.953
H13	1.020	-0.988	1.318
H14	-0.782	-1.058	3.006
H15	-3.361	1.031	0.595
H16	-1.684	1.198	-1.204

Double bond: O1=C2
Aromatic bonds: C5:C6, C5:C10, C6:C7, C7:N8, N8:C9, C9:C10

# C1=C[C@@H](c2cccs2)OOC1

atom	x (Å)	y (Å)	z (Å)
C1	1.885	1.558	-0.780
C2	1.398	0.747	0.156
C3	0.586	-0.459	-0.231
C4	-0.677	-0.580	0.555
C5	-1.111	-1.669	1.259
C6	-2.354	-1.445	1.909
C7	-2.838	-0.189	1.676
S8	-1.792	0.724	0.677
O9	0.181	-0.358	-1.598
O10	1.399	-0.165	-2.369
C11	1.728	1.205	-2.225
H12	2.417	2.464	-0.522
H13	1.537	0.938	1.211
H14	1.162	-1.379	-0.094
H15	-0.555	-2.594	1.305
H16	-2.864	-2.177	2.517
H17	-3.758	0.244	2.030
H18	0.979	1.829	-2.721
H19	2.676	1.306	-2.757

Double bond: C1=C2
Aromatic bonds: C4:C5, C4:S8, C5:C6, C6:C7, C7:S8